Conformers, calculated (isolated molecules, atoms numbered as in the SMILES, hydrogens last, ±0.004 eV):

CN(C)C(=S)CCc1ccccc1

conformer,shape,energy above the lowest (eV)
1,C1-N2-C4-S5 172°; N2-C4-C6-C7 99°; C4-C6-C7-C8 -61°; C6-C7-C8-C9 87°,0.000
2,C1-N2-C4-S5 1°; N2-C4-C6-C7 -100°; C4-C6-C7-C8 62°; C6-C7-C8-C9 91°,0.002
3,C1-N2-C4-S5 174°; N2-C4-C6-C7 103°; C4-C6-C7-C8 -65°; C6-C7-C8-C9 85°,0.013
4,C1-N2-C4-S5 -174°; N2-C4-C6-C7 -84°; C4-C6-C7-C8 -178°; C6-C7-C8-C9 78°,0.091

CN(C)C(=S)CP(C)C

conformer,shape,energy above the lowest (eV)
1,C1-N2-C4-S5 -180°; N2-C4-C6-P7 78°; C4-C6-P7-C8 68°,0.000
2,C1-N2-C4-S5 177°; N2-C4-C6-P7 89°; C4-C6-P7-C8 80°,0.029

CN(C)C(=S)Cc1ccc(N)cc1

conformer,shape,energy above the lowest (eV)
1,C1-N2-C4-S5 176°; N2-C4-C6-C7 68°; C4-C6-C7-C8 -142°; C9-C10-N11-H24 -28°,0.000
2,C1-N2-C4-S5 178°; N2-C4-C6-C7 71°; C4-C6-C7-C8 -138°; C9-C10-N11-H24 -28°,0.001
3,C1-N2-C4-S5 -174°; N2-C4-C6-C7 -72°; C4-C6-C7-C8 -38°; C9-C10-N11-H24 -27°,0.002
4,C1-N2-C4-S5 180°; N2-C4-C6-C7 73°; C4-C6-C7-C8 -139°; C9-C10-N11-H24 -27°,0.003
5,C1-N2-C4-S5 176°; N2-C4-C6-C7 75°; C4-C6-C7-C8 -140°; C9-C10-N11-H24 -27°,0.003

CN(C)C(=S)Cc1cccs1

conformer,shape,energy above the lowest (eV)
1,C1-N2-C4-S5 173°; N2-C4-C6-C7 71°; C4-C6-C7-C8 34°,0.000
2,C1-N2-C4-S5 -2°; N2-C4-C6-C7 76°; C4-C6-C7-C8 31°,0.003
3,C1-N2-C4-S5 -177°; N2-C4-C6-C7 -79°; C4-C6-C7-C8 137°,0.012
4,C1-N2-C4-S5 3°; N2-C4-C6-C7 68°; C4-C6-C7-C8 35°,0.027

CN(C)C(=S)Cc1ccncc1

conformer,shape,energy above the lowest (eV)
1,C1-N2-C4-S5 -1°; N2-C4-C6-C7 -71°; C4-C6-C7-C8 142°,0.000
2,C1-N2-C4-S5 177°; N2-C4-C6-C7 -71°; C4-C6-C7-C8 -35°,0.003
3,C1-N2-C4-S5 175°; N2-C4-C6-C7 179°; C4-C6-C7-C8 91°,0.115

CN(C)CC(=S)C(F)F

conformer,shape,energy above the lowest (eV)
1,C1-N2-C4-C5 -164°; N2-C4-C5-S6 -129°; C4-C5-C7-F8 174°,0.000
2,C1-N2-C4-C5 -161°; N2-C4-C5-S6 10°; C4-C5-C7-F8 -47°,0.007
3,C1-N2-C4-C5 -71°; N2-C4-C5-S6 128°; C4-C5-C7-F8 -35°,0.019
4,C1-N2-C4-C5 64°; N2-C4-C5-S6 72°; C4-C5-C7-F8 56°,0.061
5,C1-N2-C4-C5 80°; N2-C4-C5-S6 104°; C4-C5-C7-F8 89°,0.079